Electron affinities of radicals, computed (gas phase, 298.15 K, ±2 kJ/mol)

radical,anion,electron affinity (kJ/mol)
c1ncc2c(n1)NC[N]2,c1ncc2c(n1)NC[N-]2,164.0
c1ncc2c(n1)[N]CN2,c1ncc2c(n1)[N-]CN2,205.8
c1ncc2c(n1)[N]CC2,c1ncc2c(n1)[N-]CC2,227.4